Proton affinities (calculated, gas phase, 298.15 K, ±0.6 kcal/mol)

**c1cc2cnncc2nc1SCC1CCCC1**

| ion formed | atom | proton affinity (kcal/mol) |
| --- | --- | --- |
| c1cc2c[nH+]ncc2nc1SCC1CCCC1 | N | 230.2 |
| c1cc2cn[nH+]cc2nc1SCC1CCCC1 | N | 228.7 |
| c1cc2cnncc2[nH+]c1SCC1CCCC1 | N | 217.3 |
| c1cc2cnncc2nc1[SH+]CC1CCCC1 | S | 194.4 |

**c1cc2cnncc2o1**

| ion formed | atom | proton affinity (kcal/mol) |
| --- | --- | --- |
| c1cc2c[nH+]ncc2o1 | N | 224.5 |
| c1cc2cn[nH+]cc2o1 | N | 223.9 |